Deprotonation enthalpies (calculated, gas phase, 298.15 K, from a machine-learned potential, ±0.02 eV)

CP(C)c1nnn[nH]1

ion formed,atom,deprotonation enthalpy (eV)
CP(C)c1nnn[n-]1,N,14.252

CP(C)c1noc(NNC(C)(C)C(=O)O)n1

ion formed,atom,deprotonation enthalpy (eV)
CP(C)c1noc(NNC(C)(C)C(=O)[O-])n1,O,14.124
CP(C)c1noc([N-]NC(C)(C)C(=O)O)n1,N,14.205